Electron affinities of radicals, computed (isolated molecules, 298.15 K, ±2 kJ/mol):

radical	anion	electron affinity (kJ/mol)
[NH]c1cocc1CO	[NH-]c1cocc1CO	166
[NH]c1ccc(CC(O)CO)cc1	[NH-]c1ccc(CC(O)CO)cc1	188
Nc1cocc1C[O]	Nc1cocc1C[O-]	231
Nc1ccc(CC(O)C[O])cc1	Nc1ccc(CC(O)C[O-])cc1	240
[CH2]C(=O)c1cc(NS(=O)(=O)c2nnon2)c[nH]1	[CH2-]C(=O)c1cc(NS(=O)(=O)c2nnon2)c[nH]1	251
Nc1ccc(CC([O])CO)cc1	Nc1ccc(CC([O-])CO)cc1	253
CC(C)C1CCN(C([O])=O)C1	CC(C)C1CCN(C(=O)[O-])C1	312
CC(=O)C1=CC(NS(=O)(=O)c2nnon2)=C[N]1	CC(=O)c1cc(NS(=O)(=O)c2nnon2)c[n-]1	335
CC(=O)c1cc([N]S(=O)(=O)c2nnon2)c[nH]1	CC(=O)c1cc([N-]S(=O)(=O)c2nnon2)c[nH]1	345